## Reaction thermochemistry, calculated (gas phase, 298.15 K, ±0.7 kcal/mol)

reaction: type | ΔH (kcal/mol)
C=Cc1cscc1S + [H][H] (hydrogen) = CCc1cscc1S: hydrogenation of the C=C bond | -28.8
C=Cc1cscc1S + C=CC=C (1,3-butadiene) = Sc1cscc1C1CC=CCC1: Diels-Alder reaction with 1,3-butadiene | -38.2
C=Cc1cscc1S(C)(=O)=O + [H][H] (hydrogen) = CCc1cscc1S(C)(=O)=O: hydrogenation of the C=C bond | -28.7
C=Cc1cscc1S(C)(=O)=O + C (methane) = C=C (ethylene) + Cc1cscc1S(C)(=O)=O: exchange of groups with methane | 6.2